Geometry, calculated (gas phase, Å, at the energy minimum):

**CSc1nnc(SCc2cc(Cl)cc(C(C)C)c2)o1, C13H15ClN2OS2**

Rotational constants (GHz): 0.413, 0.153, 0.128

34
CSc1nnc(SCc2cc(Cl)cc(C(C)C)c2)o1
C -2.50 0.75 -0.92
C -4.23 -3.40 0.46
C -3.55 -0.90 -0.14
H 3.57 -2.31 -0.07
H 0.85 -1.11 2.20
H 2.48 -1.49 -1.18
H 0.59 4.24 -0.36
C 2.42 1.82 1.17
O -3.61 0.46 -0.19
H 3.16 1.72 1.96
C 1.33 -1.56 1.34
C 0.52 2.13 -0.84
H -0.39 3.22 -2.45
S -2.22 2.43 -1.24
H 1.71 -2.54 1.62
H 3.20 -0.56 1.64
C 1.97 0.70 0.48
N -2.53 -1.39 -0.75
C 1.92 3.08 0.85
H 0.58 -1.70 0.56
H -0.52 1.46 -2.62
H 4.00 -0.72 -0.72
S -4.82 -1.71 0.71
N -1.83 -0.29 -1.28
H 0.65 0.01 -1.08
C 0.97 3.25 -0.14
C -0.52 2.29 -1.91
H -4.97 -4.04 0.93
Cl 2.51 4.46 1.71
H -4.16 -3.62 -0.60
C 1.02 0.87 -0.54
C 3.18 -1.34 -0.36
H -3.26 -3.53 0.93
C 2.47 -0.68 0.83

**CSc1nnc(Sc2nnon2)c(F)c1C, C7H6FN5OS2**

Rotational constants (GHz): 0.760, 0.259, 0.201

22
CSc1nnc(Sc2nnon2)c(F)c1C
C 0.48 -0.74 -3.14
C 1.66 3.14 -0.66
S -1.73 -2.29 1.34
C -0.55 -1.39 -0.94
H 0.07 -1.68 -3.49
N -0.55 -1.02 4.72
C -0.82 -1.10 0.40
C -1.52 -1.57 2.91
H 2.21 3.94 -1.14
O -1.93 -0.71 4.78
H 2.23 2.74 0.18
H 1.56 -0.75 -3.28
H 0.70 3.50 -0.30
N -0.44 0.03 0.97
C 0.15 -0.50 -1.71
S 1.43 1.88 -1.92
F -0.98 -2.55 -1.44
N -2.49 -1.08 3.61
N -0.32 -1.53 3.61
H 0.08 0.07 -3.76
C 0.53 0.68 -1.02
N 0.24 0.93 0.25

**CSc1nnc[nH]1, C3H5N3S**

Rotational constants (GHz): 6.079, 1.617, 1.288

12
CSc1nnc[nH]1
C 1.54 0.83 1.61
N 0.59 -0.66 -0.66
H -2.44 0.24 -0.51
N 0.02 -1.32 -1.74
S -0.22 1.04 1.32
C -0.36 0.02 -0.08
H 1.76 -0.22 1.81
H -1.97 -1.36 -2.48
N -1.55 -0.16 -0.74
C -1.24 -1.01 -1.76
H 2.11 1.17 0.75
H 1.77 1.43 2.49

**CSc1nnccc1N(C(=O)CP(C)C)[Si](C)(C)C, C12H22N3OPSSi**

Rotational constants (GHz): 0.326, 0.263, 0.199

41
CSc1nnccc1N(C(=O)CP(C)C)[Si](C)(C)C
H 0.65 3.76 0.89
C 0.17 0.29 -3.55
Si 1.25 -0.04 -2.07
H 2.54 -2.02 -1.29
C 0.10 3.71 1.83
C -2.99 -3.28 -0.80
H 2.28 2.18 -1.84
H -2.18 2.68 3.31
N -0.88 -3.10 1.01
H 2.47 -1.92 -3.05
H 0.64 4.27 2.58
C 1.89 -1.78 -2.13
H -1.96 2.03 0.84
H -0.68 -0.38 -3.56
H -1.63 1.14 4.01
H 0.75 0.13 -4.46
H -3.76 -3.23 -1.56
H 1.94 -0.56 1.51
C -1.14 1.33 1.01
S -1.98 -1.81 -1.05
N 0.02 -3.29 1.98
N 0.28 0.03 -0.56
H 3.28 0.94 -1.07
C 2.66 1.17 -1.93
O -0.28 2.15 -1.05
H -0.88 2.66 4.52
H -3.43 -3.27 0.19
C -0.79 -2.04 0.22
H 1.68 -2.61 2.95
H 1.07 -2.51 -2.15
C 0.23 -1.07 0.34
P -0.04 1.96 2.36
C 0.99 -2.40 2.14
H -2.39 -4.18 -0.93
C -1.31 2.13 3.67
H 3.29 1.11 -2.82
C 1.14 -1.26 1.34
H -1.55 0.37 1.33
H -0.19 1.32 -3.55
C -0.37 1.21 -0.28
H -0.88 4.16 1.68